Reaction energies, calculated (gas phase, 298.15 K, ±2 kJ/mol):

reaction: type; heat of reaction (kJ/mol); ΔG (kJ/mol)
N#CCc1ccc[nH]1 + chlorine (ClCl) = N#CC(Cl)c1ccc[nH]1 + hydrogen chloride (Cl): chlorination of a saturated carbon; -99; -97
N#CCc1ccc[nH]1 + methane (C) = hydrogen cyanide (C#N) + CCc1ccc[nH]1: exchange of groups with methane; 37; 35
N#CCc1ccc[nH]1 + methane (C) = acetonitrile (CC#N) + Cc1ccc[nH]1: exchange of groups with methane; 2; -4
N#CCc1ccc[nH]1 + chlorine (ClCl) = N#CCc1ccc(Cl)[nH]1 + hydrogen chloride (Cl): chlorination of the aromatic ring; -111; -109